**Interaction energies (calculated, isolated molecules, molecules kept rigid in the shapes that they have in contact, zero with the same shapes far apart, machine-learned potential, ±0.1 kcal/mol)**

S/C=C/Cl and acetaldehyde (CC=O), S···O

distance (Å)	energy (kcal/mol)
3.02	-3.0
3.22	-5.1
3.42	-5.6
3.62	-5.3
3.82	-4.7
4.12	-3.7
4.42	-2.9
4.92	-1.8
5.42	-1.2
6.42	-0.6
7.42	-0.3
9.42	-0.1

O[C@@H](Cl)C(F)F and fluoroform (FC(F)F), O···C

distance (Å)	energy (kcal/mol)
2.79	-1.2
2.99	-3.0
3.19	-3.4
3.39	-3.2
3.59	-2.8
3.89	-2.1
4.19	-1.6
4.69	-1.0
5.19	-0.6
6.19	-0.3
7.19	-0.2
9.19	-0.1